## Geometry, calculated (gas phase, Å, at the energy minimum)

16
C5H5BrN4S
C 0.312 -0.644 -1.250
S 1.074 -1.536 0.045
H 1.157 -1.314 2.994
N -0.313 -0.111 -3.359
C 0.307 -0.769 2.593
C -0.455 0.431 -0.742
H -0.744 1.349 1.066
N 0.388 -0.918 -2.521
C 0.636 -0.225 1.222
Br 2.219 1.017 1.463
H -1.540 1.496 -3.546
N -0.433 0.500 0.620
H -0.552 -1.432 2.514
H 0.077 0.053 3.268
C -1.005 0.881 -2.837
N -1.129 1.224 -1.531
SMILES: C[C@]1(Br)Nc2ncnnc2S1